## Computed electron affinities of radicals (gas phase, 298.15 K, ±2 kJ/mol)

radical                           anion                              electron affinity (kJ/mol)
[CH2]C(=O)NC1CC(C(F)(F)F)C(=O)O1  [CH2-]C(=O)NC1CC(C(F)(F)F)C(=O)O1  228.9
CC(=O)[N]C1CC(C(F)(F)F)C(=O)O1    CC(=O)[N-]C1CC(C(F)(F)F)C(=O)O1    352.4
CC(=O)NC1C[C](C(F)(F)F)C(=O)O1    CC(=O)NC1C[C-](C(F)(F)F)C(=O)O1    291.9